Proton affinities (computed, gas phase, 298.15 K, machine-learned potential, ±0.02 eV):

**N#Cn1nnnc1CCC1SCCCOC2c3cnccc3NC12**

ion formed: atom; proton affinity (eV)
- N#Cn1nnnc1CCC1SCCCOC2c3c[nH+]ccc3NC12: N; 10.447
- N#Cn1nnnc1CCC1SCCCOC2c3cnccc3[NH2+]C12: N; 9.566
- N#Cn1nnnc1CCC1SCCC[OH+]C2c3cnccc3NC12: O; 9.027
- N#Cn1nnnc1CCC1[SH+]CCCOC2c3cnccc3NC12: S; 8.984
- N#Cn1nn[nH+]c1CCC1SCCCOC2c3cnccc3NC12: N; 8.767
- N#Cn1n[nH+]nc1CCC1SCCCOC2c3cnccc3NC12: N; 8.541
- N#Cn1[nH+]nnc1CCC1SCCCOC2c3cnccc3NC12: N; 8.050

**C=CSC(C=C)c1ccc([N+](=O)[O-])cc1**

- C=C[SH+]C(C=C)c1ccc([N+](=O)[O-])cc1: S; 8.531

**c1n[nH]c2c1CCCC2**

- c1[nH+][nH]c2c1CCCC2: N; 9.687

**OC(c1ccoc1)n1nnc(C(F)F)n1**

- OC(c1ccoc1)n1n[nH+]c(C(F)F)n1: N; 8.878
- OC(c1ccoc1)n1nnc(C(F)F)[nH+]1: N; 8.423
- OC(c1ccoc1)n1nc(C(F)F)n[nH+]1: N; 8.412
- [OH2+]C(c1ccoc1)n1nnc(C(F)F)n1: O; 7.674

**CSc1ccc2ccc(N)cc2n1**

- CSc1ccc2ccc(N)cc2[nH+]1: N; 10.194
- CSc1ccc2ccc([NH3+])cc2n1: N; 9.168
- C[SH+]c1ccc2ccc(N)cc2n1: S; 8.904

**CC(=O)OC1CCC(S(C)(=O)=O)CC1**

- CC(=O)OC1CCC(S(C)(=O)=[OH+])CC1: O; 8.821

**OB(O)OCF**

- OB([OH2+])OCF: O; 7.744
- OB(O)[OH+]CF: O; 7.733

**NCC=Cc1cccc(C=O)c1**

- [NH3+]CC=Cc1cccc(C=O)c1: N; 9.648
- NCC=Cc1cccc(C=[OH+])c1: O; 8.823

**CC(C)(CC#N)S(C)(=O)=O**

- CC(C)(CC#N)S(C)(=O)=[OH+]: O; 8.453
- CC(C)(CC#[NH+])S(C)(=O)=O: N; 8.379